Reaction thermochemistry, computed (gas phase, 298.15 K, ±1.8 to 4 kJ/mol):

reaction	type	ΔH (kJ/mol)
CP(C)c1cocc1Cl + hydrogen chloride (Cl) -> CP(C)c1ccoc1 + chlorine (ClCl)	reverse of the chlorination of the aromatic ring	110.1
CP(C)c1coc([N+](=O)[O-])c1 + water (O) -> CP(C)c1ccoc1 + nitric acid (O[N+](=O)[O-])	reverse of the nitration of the aromatic ring with nitric acid	105.5
CP(CCl)c1ccoc1 + hydrogen chloride (Cl) -> CP(C)c1ccoc1 + chlorine (ClCl)	reverse of the chlorination of a saturated carbon	108.9
CP(C)c1coc(Cl)c1 + hydrogen chloride (Cl) -> CP(C)c1ccoc1 + chlorine (ClCl)	reverse of the chlorination of the aromatic ring	111.4
CP(C)c1ccoc1[N+](=O)[O-] + water (O) -> CP(C)c1ccoc1 + nitric acid (O[N+](=O)[O-])	reverse of the nitration of the aromatic ring with nitric acid	107.0
CC#CCNC -> C=NCC#CC + hydrogen ([H][H])	reverse of the hydrogenation of the C=N bond	105.8
C=NCC#CCCl + hydrogen chloride (Cl) -> C=NCC#CC + chlorine (ClCl)	reverse of the chlorination of a saturated carbon	101.4
C=NCC=CC -> C=NCC#CC + hydrogen ([H][H])	reverse of the hydrogenation of the C#C bond to C=C	170.1
C=NC + CC#CC -> C=NCC#CC + methane (C)	reverse of the exchange of groups with methane	-2.3
C=NC(Cl)C#CC + hydrogen chloride (Cl) -> C=NCC#CC + chlorine (ClCl)	reverse of the chlorination of a saturated carbon	123.6
CC=CCC(=O)CC(O)c1ccccc1 -> CC#CCC(=O)CC(O)c1ccccc1 + hydrogen ([H][H])	reverse of the hydrogenation of the C#C bond to C=C	162.3
CC#CCC(=O)C(Cl)C(O)c1ccccc1 + hydrogen chloride (Cl) -> CC#CCC(=O)CC(O)c1ccccc1 + chlorine (ClCl)	reverse of the chlorination of a saturated carbon	111.5
CC#CCC(O)(C#N)CC(O)c1ccccc1 -> CC#CCC(=O)CC(O)c1ccccc1 + hydrogen cyanide (C#N)	reverse of the addition of hydrogen cyanide to the carbonyl group	55.8
CC#CCC(=O)CC(O)c1cccc([N+](=O)[O-])c1 + water (O) -> CC#CCC(=O)CC(O)c1ccccc1 + nitric acid (O[N+](=O)[O-])	reverse of the nitration of the aromatic ring with nitric acid	132.4
CC#CCC(=O)CC(=O)c1ccccc1 + hydrogen ([H][H]) -> CC#CCC(=O)CC(O)c1ccccc1	reverse of the loss of hydrogen from the alcohol	-58.6
CC#CCC(CC(O)c1ccccc1)=NO + water (O) -> CC#CCC(=O)CC(O)c1ccccc1 + hydroxylamine (NO)	reverse of the oxime formation	44.4
CC#CCC(=O)CC(O)c1ccccc1Cl + hydrogen chloride (Cl) -> CC#CCC(=O)CC(O)c1ccccc1 + chlorine (ClCl)	reverse of the chlorination of the aromatic ring	127.0
CC#CCC + O=CCC(O)c1ccccc1 -> CC#CCC(=O)CC(O)c1ccccc1 + methane (C)	reverse of the exchange of groups with methane	-38.7
C=CCOc1cccc(-c2cccc([N+](=O)[O-])c2)c1 + water (O) -> C=CCOc1cccc(-c2ccccc2)c1 + nitric acid (O[N+](=O)[O-])	reverse of the nitration of the aromatic ring with nitric acid	130.0
ethylene (C=C) + CCOc1cccc(-c2ccccc2)c1 -> C=CCOc1cccc(-c2ccccc2)c1 + methane (C)	reverse of the exchange of groups with methane	-13.8
propene (C=CC) + COc1cccc(-c2ccccc2)c1 -> C=CCOc1cccc(-c2ccccc2)c1 + methane (C)	reverse of the exchange of groups with methane	-16.2
OCCCOc1cccc(-c2ccccc2)c1 -> C=CCOc1cccc(-c2ccccc2)c1 + water (O)	reverse of the addition of water to the C=C bond	45.4
CC(O)COc1cccc(-c2ccccc2)c1 -> C=CCOc1cccc(-c2ccccc2)c1 + water (O)	reverse of the addition of water to the C=C bond	62.6
C1=CCC(COc2cccc(-c3ccccc3)c2)CC1 -> C=CCOc1cccc(-c2ccccc2)c1 + 1,3-butadiene (C=CC=C)	reverse of the Diels-Alder reaction with 1,3-butadiene	173.1
C=CCOc1cccc(-c2ccccc2Cl)c1 + hydrogen chloride (Cl) -> C=CCOc1cccc(-c2ccccc2)c1 + chlorine (ClCl)	reverse of the chlorination of the aromatic ring	116.3
C=CCOc1cccc(-c2ccccc2)c1Cl + hydrogen chloride (Cl) -> C=CCOc1cccc(-c2ccccc2)c1 + chlorine (ClCl)	reverse of the chlorination of the aromatic ring	109.0
CCF + COCF -> FCCOCF + methane (C)	reverse of the exchange of groups with methane	-14.9
FCOC(Cl)CF + hydrogen chloride (Cl) -> FCCOCF + chlorine (ClCl)	reverse of the chlorination of a saturated carbon	130.7
CCOCF + fluoromethane (CF) -> FCCOCF + methane (C)	reverse of the exchange of groups with methane	-17.7
FCCOC(F)Cl + hydrogen chloride (Cl) -> FCCOCF + chlorine (ClCl)	reverse of the chlorination of a saturated carbon	131.2
ethane (CC) + CC(C)C=CC(O)c1ccco1 -> CC(C)(C)C=CC(O)c1ccco1 + methane (C)	reverse of the exchange of groups with methane	-21.3
CC(C)(C)C=CC(O)c1occc1Cl + hydrogen chloride (Cl) -> CC(C)(C)C=CC(O)c1ccco1 + chlorine (ClCl)	reverse of the chlorination of the aromatic ring	110.5
CC(C)(C)C(Cl)CC(O)c1ccco1 -> CC(C)(C)C=CC(O)c1ccco1 + hydrogen chloride (Cl)	reverse of the addition of hydrogen chloride to the C=C bond	68.1
CC(C)(C)CC(Br)C(O)c1ccco1 -> CC(C)(C)C=CC(O)c1ccco1 + hydrogen bromide (Br)	reverse of the addition of hydrogen bromide to the C=C bond	74.4
CC(C)(C)C(O)CC(O)c1ccco1 -> CC(C)(C)C=CC(O)c1ccco1 + water (O)	reverse of the addition of water to the C=C bond	52.2
CC(C)(C)CC(O)C(O)c1ccco1 -> CC(C)(C)C=CC(O)c1ccco1 + water (O)	reverse of the addition of water to the C=C bond	48.9
CC(C)(C)CCC(O)c1ccco1 -> CC(C)(C)C=CC(O)c1ccco1 + hydrogen ([H][H])	reverse of the hydrogenation of the C=C bond	119.8
CC(C)(C)C(Br)CC(O)c1ccco1 -> CC(C)(C)C=CC(O)c1ccco1 + hydrogen bromide (Br)	reverse of the addition of hydrogen bromide to the C=C bond	75.8
CS(=O)C1CCC(S(C)(=O)=O)CC1 + water (O) -> CSC1CCC(S(C)(=O)=O)CC1 + hydrogen peroxide (OO)	reverse of the oxidation of the sulfur atom with hydrogen peroxide	217.7
CSC1CCC(S(C)(=O)=O)C(Cl)C1 + hydrogen chloride (Cl) -> CSC1CCC(S(C)(=O)=O)CC1 + chlorine (ClCl)	reverse of the chlorination of a saturated carbon	122.4
CSC1CCC(S(=O)(=O)CCl)CC1 + hydrogen chloride (Cl) -> CSC1CCC(S(C)(=O)=O)CC1 + chlorine (ClCl)	reverse of the chlorination of a saturated carbon	98.1
NC(S)C(=O)O + aminomethylcyclopropane (NCC1CC1) -> NC(S)C(=O)NCC1CC1 + water (O)	reverse of the hydrolysis of the C(=O)-N bond	-37.9
CC(C)CNC(=O)C(N)S -> NC(S)C(=O)NCC1CC1 + hydrogen ([H][H])	reverse of the opening of the three-membered ring with hydrogen	159.6
NC(S)(Cl)C(=O)NCC1CC1 + hydrogen chloride (Cl) -> NC(S)C(=O)NCC1CC1 + chlorine (ClCl)	reverse of the chlorination of a saturated carbon	127.3
NC(S)C(=O)NC(Cl)C1CC1 + hydrogen chloride (Cl) -> NC(S)C(=O)NCC1CC1 + chlorine (ClCl)	reverse of the chlorination of a saturated carbon	130.7
methylcyclopropane (CC1CC1) + CNC(=O)C(N)S -> NC(S)C(=O)NCC1CC1 + methane (C)	reverse of the exchange of groups with methane	-20.9
CC(N)S + O=CNCC1CC1 -> NC(S)C(=O)NCC1CC1 + methane (C)	reverse of the exchange of groups with methane	-35.8
CCCCNC(=O)C(N)S -> NC(S)C(=O)NCC1CC1 + hydrogen ([H][H])	reverse of the opening of the three-membered ring with hydrogen	150.8